Computed forces (±0.009 eV/Å), one bond to hydrogen stretched or pressed. Atoms in the order of the SMILES, hydrogens last

molecule,bond,relaxed length (Å),length (Å),"force on H, away from its neighbour (eV/Å)",energy above the relaxed shape (eV)
C#CC/C(O)=C/C(=O)Cc1ccco1,C1–H15,1.061,1.274,-4.790,0.618
O=P(O)(O)/C=C\Br,O3–H8,0.963,1.251,-5.933,1.174